Computed reaction enthalpies from bond strengths (gas phase, 298.15 K, bond dissociation enthalpies in kJ/mol, from a machine-learned potential, ±1.8 kJ/mol):

C=CC[N+](=O)[O-] + hydrogen chloride (Cl) → C=CC(Cl)[N+](=O)[O-] + hydrogen ([H][H]): ΔH 83 kJ/mol
  broken: C-H in C=CC[N+](=O)[O-] 351, Cl-H in hydrogen chloride (Cl) 431
  formed: C-Cl in C=CC(Cl)[N+](=O)[O-] 264, H-H in hydrogen ([H][H]) 435

CC#CC=CC + hydrogen ([H][H]) → methane (C) + C=CC#CC: ΔH -39 kJ/mol
  broken: C-C in CC#CC=CC 436, H-H in hydrogen ([H][H]) 435
  formed: C-H in methane (C) 438, C-H in C=CC#CC 472